**Conformers (computed, isolated molecules, atoms numbered as in the SMILES, hydrogens last, ±0.4 kJ/mol)**

**CP(C)C[P@](C)[C@@]1(C)CC[C@@H](Oc2nncnc2C#N)C1**

conformer,shape,energy above the lowest (kJ/mol)
1,C1-P2-C4-P5 -82°; P2-C4-P5-C6 -80°; C4-P5-C7-C8 166°; C10-C11-O12-C13 -174°; C11-O12-C13-N14 5°,0.0
2,C1-P2-C4-P5 -77°; P2-C4-P5-C6 -80°; C4-P5-C7-C8 -80°; C10-C11-O12-C13 -172°; C11-O12-C13-N14 4°,6.8
3,C1-P2-C4-P5 169°; P2-C4-P5-C6 172°; C4-P5-C7-C8 36°; C10-C11-O12-C13 -74°; C11-O12-C13-N14 1°,12.6
4,C1-P2-C4-P5 -177°; P2-C4-P5-C6 -77°; C4-P5-C7-C8 51°; C10-C11-O12-C13 -74°; C11-O12-C13-N14 0°,13.0
5,C1-P2-C4-P5 43°; P2-C4-P5-C6 -100°; C4-P5-C7-C8 -76°; C10-C11-O12-C13 -80°; C11-O12-C13-N14 -1°,14.8

**CP(C)C[P@](C)[C@H]1C[C@H]2O[C@]23CCC[C@H]13**

conformer,shape,energy above the lowest (kJ/mol)
1,C1-P2-C4-P5 -175°; P2-C4-P5-C6 -74°; C4-P5-C7-C8 171°,0.0
2,C1-P2-C4-P5 73°; P2-C4-P5-C6 169°; C4-P5-C7-C8 48°,0.2
3,C1-P2-C4-P5 -179°; P2-C4-P5-C6 -83°; C4-P5-C7-C8 -75°,1.7
4,C1-P2-C4-P5 175°; P2-C4-P5-C6 -168°; C4-P5-C7-C8 168°,2.3
5,C1-P2-C4-P5 -77°; P2-C4-P5-C6 -79°; C4-P5-C7-C8 55°,2.3